Computed enthalpies of isomers (gas phase, 298.15 K)

**C17H23N3S (±0.9 kcal/mol)**

{"isomer": "c1cc(NC[C@@H]2CSC[C@@H]3CCCC[C@H]23)c2cn[nH]c2c1", "relative_enthalpy_kcal_per_mol": 5.4}
{"isomer": "C#CCC(C)(C)[C@@H]1CCCc2nsnc2[C@@H]1/N=C/C1CC1", "relative_enthalpy_kcal_per_mol": 71.1}
{"isomer": "c1cc(NC[C@@]23CCCC[C@H]2CCNC3)c2sncc2c1", "relative_enthalpy_kcal_per_mol": 0.0}

**C9H15ClO2 (±0.2 kcal/mol)**

{"isomer": "COC(=O)[C@@H]1CC[C@@H](C)[C@H](Cl)C1", "relative_enthalpy_kcal_per_mol": 0.2}
{"isomer": "COC(=O)[C@@H]1CC[C@H](C)[C@@H](Cl)C1", "relative_enthalpy_kcal_per_mol": 1.4}
{"isomer": "COC(=O)[C@@H]1CC[C@@H](C)[C@@H](Cl)C1", "relative_enthalpy_kcal_per_mol": 0.0}

**C10H19NO2S (±0.2 kcal/mol)**

{"isomer": "NS(=O)(=O)[C@@H]1CCC[C@H]2CCCC[C@@H]21", "relative_enthalpy_kcal_per_mol": 7.1}
{"isomer": "NS(=O)(=O)[C@@H]1CCC[C@@H]2CCCC[C@@H]21", "relative_enthalpy_kcal_per_mol": 1.3}
{"isomer": "NS(=O)(=O)[C@@H]1CCC[C@H]2CCCC[C@H]21", "relative_enthalpy_kcal_per_mol": 2.0}
{"isomer": "NS(=O)(=O)[C@@H]1CCC[C@@H]2CCCC[C@H]21", "relative_enthalpy_kcal_per_mol": 0.0}

**C6H8F3NO2 (±0.2 kcal/mol)**

{"isomer": "NCCC(=O)/C=C\\OC(F)(F)F", "relative_enthalpy_kcal_per_mol": 1.8}
{"isomer": "NCCC(=O)/C=C/OC(F)(F)F", "relative_enthalpy_kcal_per_mol": 0.0}

**C10H13NO3S (±0.2 kcal/mol)**

{"isomer": "C/N=C(/COc1ccccc1)S(C)(=O)=O", "relative_enthalpy_kcal_per_mol": 3.2}
{"isomer": "C/N=C(\\COc1ccccc1)S(C)(=O)=O", "relative_enthalpy_kcal_per_mol": 0.0}

**C9H9F2N3O2S (±0.3 kcal/mol)**

{"isomer": "OC[C@@H](c1cocn1)[C@@H](c1cnns1)C(F)F", "relative_enthalpy_kcal_per_mol": 2.1}
{"isomer": "OC[C@@H](c1cocn1)[C@H](c1cnns1)C(F)F", "relative_enthalpy_kcal_per_mol": 0.0}

**C4H7FN2O2 (±0.4 kcal/mol)**

{"isomer": "CC(=O)NC(=O)NCF", "relative_enthalpy_kcal_per_mol": 0.0}
{"isomer": "O=C(NCF)N[C@@H]1CO1", "relative_enthalpy_kcal_per_mol": 44.0}

**C9H9BrOS (±0.2 kcal/mol)**

{"isomer": "C=C[C@@H](O/C=C/Br)c1cccs1", "relative_enthalpy_kcal_per_mol": 1.0}
{"isomer": "C=C[C@@H](O/C=C\\Br)c1cccs1", "relative_enthalpy_kcal_per_mol": 0.0}